Vibrations (computed, isolated molecules, harmonic):

**CC(=O)N[C@H](C)CCl, C5H10ClNO**

Frequencies (harmonic, cm-1): 40, 55, 71, 139, 184, 220, 248, 316, 403, 436, 453, 570, 614, 644, 733, 869, 912, 934, 996, 1025, 1060, 1072, 1114, 1206, 1239, 1279, 1307, 1357, 1383, 1408, 1422, 1479, 1485, 1495, 1503, 1509, 1546, 1746, 3047, 3057, 3070, 3097, 3126, 3135, 3136, 3158, 3167, 3640
Zero-point energy: 395.4 kJ/mol
Entropy at 298.15 K (vibrations below 60 cm^-1 counted as 60): 411.6 J/(mol K)
Rotational constants (GHz): 2.426, 1.036, 0.914

**O[C@H](c1ccccc1)[C@]12CCC[C@@H]1CCOC2, C15H20O2**

Frequencies (harmonic, cm-1): 28, 74, 86, 130, 152, 198, 208, 226, 264, 275, 305, 329, 338, 386, 418, 432, 448, 463, 498, 541, 558, 625, 633, 649, 678, 720, 744, 778, 800, 834, 855, 873, 877, 911, 914, 936, 948, 974, 1000, 1004, 1010, 1017, 1025, 1049, 1065, 1076, 1086, 1104, 1115, 1125, 1146, 1157, 1173, 1183, 1198, 1208, 1225, 1228, 1252, 1263, 1272, 1292, 1310, 1314, 1323, 1333, 1341, 1350, 1359, 1373, 1385, 1399, 1408, 1415, 1422, 1486, 1487, 1497, 1498, 1504, 1513, 1517, 1530, 1631, 1652, 2954, 2980, 2990, 3035, 3039, 3052, 3059, 3071, 3087, 3107, 3107, 3114, 3120, 3134, 3173, 3180, 3189, 3197, 3206, 3826
Zero-point energy: 855.6 kJ/mol
Entropy at 298.15 K (vibrations below 60 cm^-1 counted as 60): 491.0 J/(mol K)
Rotational constants (GHz): 0.832, 0.380, 0.303

**O[C@H](c1ccccc1)[C@@]12CCC[C@H]1CCOC2, C15H20O2**

Frequencies (harmonic, cm-1): 37, 72, 86, 148, 158, 189, 217, 244, 261, 294, 328, 349, 392, 416, 424, 440, 450, 503, 538, 550, 616, 625, 633, 644, 676, 715, 743, 787, 797, 832, 852, 864, 890, 912, 915, 931, 937, 970, 990, 1001, 1005, 1017, 1018, 1049, 1061, 1066, 1093, 1105, 1110, 1122, 1141, 1152, 1172, 1183, 1200, 1217, 1226, 1230, 1246, 1261, 1274, 1303, 1309, 1319, 1327, 1333, 1345, 1349, 1363, 1380, 1382, 1388, 1412, 1427, 1467, 1486, 1491, 1497, 1502, 1508, 1512, 1525, 1531, 1633, 1652, 2956, 2992, 2996, 3043, 3044, 3051, 3056, 3065, 3094, 3110, 3112, 3114, 3120, 3125, 3162, 3178, 3186, 3195, 3206, 3695
Zero-point energy: 857.2 kJ/mol
Entropy at 298.15 K (vibrations below 60 cm^-1 counted as 60): 485.2 J/(mol K)
Rotational constants (GHz): 0.867, 0.370, 0.302

**O[C@H](c1ccccc1)[C@@]12CCC[C@@H]1CCOC2, C15H20O2**

Frequencies (harmonic, cm-1): 40, 67, 77, 102, 152, 186, 207, 224, 245, 272, 313, 336, 378, 411, 420, 437, 458, 493, 546, 586, 614, 623, 628, 653, 666, 714, 747, 800, 807, 834, 854, 862, 872, 902, 930, 935, 942, 968, 989, 1003, 1005, 1018, 1044, 1048, 1062, 1063, 1077, 1082, 1105, 1123, 1132, 1153, 1172, 1181, 1201, 1225, 1230, 1246, 1255, 1262, 1269, 1304, 1308, 1323, 1329, 1338, 1346, 1355, 1363, 1375, 1378, 1388, 1407, 1421, 1459, 1485, 1490, 1492, 1498, 1504, 1515, 1527, 1532, 1632, 1652, 3002, 3003, 3021, 3025, 3037, 3042, 3051, 3063, 3086, 3094, 3103, 3109, 3113, 3115, 3169, 3178, 3187, 3195, 3206, 3714
Zero-point energy: 856.4 kJ/mol
Entropy at 298.15 K (vibrations below 60 cm^-1 counted as 60): 492.9 J/(mol K)
Rotational constants (GHz): 0.922, 0.344, 0.296

**N#C[C@](N)(C=O)CCc1ccccc1, C11H12N2O**

Frequencies (harmonic, cm-1): 23, 35, 63, 95, 97, 143, 177, 221, 231, 247, 316, 340, 361, 410, 414, 493, 514, 560, 565, 629, 687, 714, 762, 769, 789, 838, 860, 880, 921, 939, 965, 988, 1006, 1018, 1020, 1050, 1074, 1088, 1124, 1173, 1199, 1205, 1237, 1255, 1272, 1325, 1338, 1342, 1367, 1395, 1411, 1476, 1490, 1507, 1534, 1634, 1641, 1655, 1793, 2270, 2977, 3035, 3044, 3085, 3104, 3168, 3169, 3187, 3196, 3208, 3510, 3614
Zero-point energy: 551.7 kJ/mol
Entropy at 298.15 K (vibrations below 60 cm^-1 counted as 60): 486.2 J/(mol K)
Rotational constants (GHz): 1.505, 0.318, 0.291

**C[C@](C(=O)O)(c1ccn[nH]1)[C@H]1SCC[C@H]2NCCC[C@@H]21, C14H21N3O2S**

Frequencies (harmonic, cm-1): 46, 52, 73, 77, 94, 108, 140, 156, 182, 193, 240, 253, 265, 281, 299, 317, 322, 343, 354, 361, 384, 419, 464, 489, 512, 528, 543, 553, 595, 621, 659, 675, 706, 715, 762, 770, 788, 806, 837, 855, 874, 879, 894, 900, 926, 935, 952, 982, 1006, 1017, 1026, 1061, 1064, 1085, 1097, 1103, 1118, 1126, 1133, 1150, 1166, 1177, 1180, 1185, 1213, 1230, 1239, 1253, 1262, 1290, 1300, 1313, 1323, 1334, 1348, 1350, 1363, 1369, 1373, 1384, 1388, 1396, 1405, 1422, 1450, 1472, 1483, 1484, 1489, 1494, 1499, 1501, 1504, 1505, 1595, 1821, 2974, 3008, 3014, 3022, 3026, 3027, 3031, 3040, 3060, 3073, 3082, 3089, 3108, 3122, 3143, 3149, 3254, 3276, 3490, 3673, 3776
Zero-point energy: 916.1 kJ/mol
Entropy at 298.15 K (vibrations below 60 cm^-1 counted as 60): 571.0 J/(mol K)
Rotational constants (GHz): 0.423, 0.299, 0.206